# Reaction enthalpies from bond strengths, calculated (gas phase, 298.15 K, bond dissociation enthalpies in kcal/mol, ±0.4 kcal/mol)

[N-]=[N+]=NCC=O + methane (C) → methyl azide (CN=[N+]=[N-]) + acetaldehyde (CC=O): ΔH 1.2 kcal/mol
  broken: N-C in [N-]=[N+]=NCC=O 62.8, C-H in methane (C) 104.7
  formed: N-C in methyl azide (CN=[N+]=[N-]) 71.0, C-H in acetaldehyde (CC=O) 95.3